Calculated forces (±0.009 eV/Å), one bond to hydrogen stretched or pressed. Atoms in the order of the SMILES, hydrogens last

molecule,bond,relaxed length (Å),length (Å),"force on H, away from its neighbour (eV/Å)",energy above the relaxed shape (eV)
FC(F)[C@@H]1CCC=C1[SiH3],C7–H16,1.082,0.952,6.646,0.380
FC[C@@H]1O[C@@H]1F,C2–H7,1.087,1.195,-2.695,0.162